Enthalpies of isomers, calculated (gas phase, 298.15 K):

**C7H9NO5 (±1 kJ/mol)**

| isomer | relative enthalpy (kJ/mol) |
| --- | --- |
| COC(=O)[C@H]1C(=O)N[C@@H]1C(=O)OC | 0.0 |
| COC(=O)[C@H]1C(=O)N[C@H]1C(=O)OC | 1.4 |

**C9H11N3OS (±3 kJ/mol)**

| isomer | relative enthalpy (kJ/mol) |
| --- | --- |
| Nc1cccc(/N=N/[C@H]2COSC2)c1 | 0.0 |
| C#CC[C@H](NCS)Oc1cncnc1 | 56.3 |

**C4H3BrO4 (±1.7 kJ/mol)**

| isomer | relative enthalpy (kJ/mol) |
| --- | --- |
| O=C(Br)CC(=O)C(=O)O | 0.0 |
| CC(=O)OC(=O)C(=O)Br | 15.1 |
| O=C(O)CC(=O)C(=O)Br | 1.7 |

**C13H25BN6O3 (±1.4 kJ/mol)**

| isomer | relative enthalpy (kJ/mol) |
| --- | --- |
| C=CN([C@H](O)NN)[C@]1(Cc2nc(C)n[nH]2)CCC[C@H](B(O)O)C1 | 20.7 |
| C=CN([C@H](O)NN)[C@@]1(Cc2nc(C)n[nH]2)CCC[C@@H](B(O)O)C1 | 5.8 |
| C=CN([C@H](O)NN)[C@@]1(Cc2nc(C)n[nH]2)CCC[C@H](B(O)O)C1 | 0.0 |
| C=CN([C@H](O)NN)[C@]1(Cc2nc(C)n[nH]2)CCC[C@@H](B(O)O)C1 | 2.5 |

**C6H12ClN (±0.8 kJ/mol)**

| isomer | relative enthalpy (kJ/mol) |
| --- | --- |
| C[C@H]1CNC[C@@H](Cl)C1 | 0.9 |
| C[C@H]1CNC[C@H](Cl)C1 | 0.0 |

**C3H8N2 (±1 kJ/mol)**

| isomer | relative enthalpy (kJ/mol) |
| --- | --- |
| C=NCCN | 13.3 |
| C/N=C/CN | 0.0 |
| CC/C=N/N | 38.3 |
| CC/N=N/C | 58.2 |